Vibrations (computed, gas phase, harmonic)

**Cc1cc(C[C@]23C[C@@]2(F)CCO3)cc(C(N)=O)c1, C14H16FNO2**

Frequencies (harmonic, cm-1): 10, 18, 42, 49, 61, 123, 144, 173, 185, 211, 220, 246, 275, 347, 370, 376, 382, 398, 424, 454, 490, 502, 524, 550, 562, 574, 609, 656, 667, 706, 732, 772, 800, 864, 885, 892, 906, 916, 927, 935, 944, 971, 976, 1001, 1018, 1023, 1031, 1066, 1067, 1091, 1100, 1138, 1154, 1196, 1205, 1235, 1254, 1266, 1276, 1285, 1310, 1333, 1347, 1366, 1392, 1401, 1418, 1422, 1471, 1476, 1486, 1493, 1498, 1513, 1516, 1535, 1627, 1652, 1654, 1754, 3040, 3041, 3052, 3063, 3103, 3107, 3118, 3130, 3132, 3139, 3168, 3187, 3194, 3235, 3598, 3730
Zero-point energy: 7.561 eV
Entropy at 298.15 K (vibrations below 60 cm^-1 counted as 60): 547.9 J/(mol K)
Rotational constants (GHz): 0.617, 0.302, 0.235

**NCN(C(=O)[C@H]1CCCCSCC1)[C@]1(/C=N\O)CCNC1, C14H26N4O2S**

Frequencies (harmonic, cm-1): 17, 30, 41, 62, 77, 101, 113, 126, 129, 164, 179, 186, 203, 227, 247, 261, 263, 268, 293, 296, 327, 331, 366, 376, 402, 429, 437, 460, 466, 490, 511, 552, 584, 626, 652, 668, 703, 725, 742, 762, 780, 800, 833, 847, 870, 872, 874, 893, 897, 917, 940, 964, 969, 985, 997, 1001, 1009, 1036, 1045, 1051, 1072, 1093, 1110, 1114, 1121, 1129, 1145, 1153, 1161, 1202, 1205, 1226, 1233, 1249, 1257, 1264, 1271, 1281, 1293, 1302, 1314, 1323, 1329, 1332, 1342, 1343, 1352, 1374, 1381, 1391, 1395, 1403, 1408, 1438, 1442, 1462, 1472, 1480, 1485, 1487, 1488, 1494, 1504, 1514, 1530, 1575, 1638, 1699, 1705, 2968, 2984, 3019, 3026, 3026, 3038, 3043, 3055, 3060, 3065, 3073, 3084, 3087, 3088, 3089, 3093, 3105, 3110, 3138, 3142, 3151, 3205, 3488, 3533, 3583, 3842
Zero-point energy: 11.192 eV
Entropy at 298.15 K (vibrations below 60 cm^-1 counted as 60): 627.2 J/(mol K)
Rotational constants (GHz): 0.545, 0.167, 0.157

**NCN(C(=O)[C@H]1CCCCSCC1)[C@@]1(/C=N/O)CCNC1, C14H26N4O2S**

Frequencies (harmonic, cm-1): 24, 33, 45, 62, 69, 84, 100, 110, 123, 138, 163, 168, 194, 206, 221, 233, 270, 285, 296, 308, 315, 331, 346, 371, 382, 398, 412, 447, 462, 469, 502, 529, 589, 626, 649, 667, 690, 699, 738, 780, 795, 801, 807, 832, 840, 861, 879, 887, 891, 912, 936, 948, 949, 969, 974, 992, 1012, 1041, 1049, 1051, 1080, 1098, 1103, 1107, 1120, 1140, 1147, 1149, 1157, 1176, 1202, 1232, 1238, 1246, 1250, 1273, 1275, 1290, 1292, 1305, 1310, 1323, 1330, 1339, 1345, 1353, 1367, 1370, 1385, 1398, 1402, 1410, 1417, 1434, 1447, 1467, 1478, 1482, 1487, 1488, 1492, 1495, 1496, 1514, 1516, 1525, 1667, 1689, 1709, 3017, 3034, 3034, 3037, 3039, 3046, 3049, 3051, 3055, 3064, 3076, 3078, 3087, 3102, 3104, 3110, 3116, 3116, 3121, 3129, 3163, 3172, 3510, 3512, 3600, 3843
Zero-point energy: 11.173 eV
Entropy at 298.15 K (vibrations below 60 cm^-1 counted as 60): 640.9 J/(mol K)
Rotational constants (GHz): 0.554, 0.144, 0.138

**CC(=O)ONC(=O)N[N+](=O)[O-], C3H5N3O5**

Frequencies (harmonic, cm-1): 41, 66, 72, 88, 108, 133, 217, 312, 344, 379, 438, 468, 590, 599, 634, 662, 742, 768, 782, 822, 872, 989, 1021, 1060, 1071, 1131, 1213, 1247, 1380, 1407, 1409, 1481, 1486, 1518, 1672, 1819, 1852, 3070, 3150, 3187, 3545, 3600
Zero-point energy: 2.941 eV
Entropy at 298.15 K (vibrations below 60 cm^-1 counted as 60): 437.4 J/(mol K)
Rotational constants (GHz): 2.551, 0.643, 0.594

**CC/C=C/c1cccc(C(C)C)c1, C13H18**

Frequencies (harmonic, cm-1): 14, 36, 76, 91, 109, 129, 185, 232, 235, 257, 274, 307, 321, 334, 365, 445, 469, 482, 561, 619, 632, 711, 743, 786, 803, 845, 885, 912, 917, 921, 933, 943, 974, 986, 994, 1014, 1046, 1090, 1096, 1109, 1141, 1152, 1172, 1190, 1212, 1256, 1280, 1313, 1317, 1343, 1348, 1352, 1362, 1389, 1402, 1413, 1420, 1468, 1490, 1492, 1497, 1506, 1509, 1513, 1514, 1530, 1633, 1649, 1708, 3027, 3031, 3033, 3035, 3037, 3073, 3104, 3110, 3114, 3116, 3118, 3120, 3130, 3142, 3159, 3171, 3185, 3200
Zero-point energy: 7.461 eV
Entropy at 298.15 K (vibrations below 60 cm^-1 counted as 60): 490.5 J/(mol K)
Rotational constants (GHz): 1.568, 0.337, 0.301

**CC/C=C\c1cccc(C(C)C)c1, C13H18**

Frequencies (harmonic, cm-1): 27, 46, 66, 103, 133, 153, 213, 226, 239, 264, 275, 304, 334, 344, 434, 466, 474, 519, 564, 607, 681, 714, 724, 760, 808, 820, 864, 899, 920, 928, 934, 950, 973, 991, 997, 1016, 1039, 1090, 1095, 1108, 1129, 1140, 1163, 1186, 1205, 1253, 1267, 1298, 1304, 1344, 1348, 1350, 1381, 1401, 1412, 1420, 1444, 1471, 1492, 1496, 1499, 1503, 1509, 1513, 1515, 1524, 1628, 1652, 1694, 3029, 3031, 3034, 3034, 3036, 3090, 3101, 3107, 3112, 3114, 3116, 3116, 3135, 3156, 3169, 3178, 3186, 3198
Zero-point energy: 7.475 eV
Entropy at 298.15 K (vibrations below 60 cm^-1 counted as 60): 482.6 J/(mol K)
Rotational constants (GHz): 0.937, 0.618, 0.416